Calculated torsional energies (gas phase, the rest relaxed at each angle, atoms numbered as in the SMILES, hydrogens last, ±0.1 kcal/mol)

BrCc1ccncc1

| Br1-C2-C3-C4 angle (degrees) | energy (kcal/mol) |
| --- | --- |
| -150 | 1.0 |
| -120 | 0.3 |
| -90 | 0.0 |
| -60 | 0.3 |
| -30 | 1.0 |
| 0 | 1.3 |
| 30 | 1.0 |
| 60 | 0.3 |
| 90 | 0.0 |
| 120 | 0.3 |
| 150 | 1.0 |
| 180 | 1.3 |

CC[C@@H]1CC[C@@H]1C1CCC1

| C1-C2-C3-C4 angle (degrees) | energy (kcal/mol) |
| --- | --- |
| -150 | 3.0 |
| -120 | 3.7 |
| -90 | 0.6 |
| -60 | 0.9 |
| -30 | 4.6 |
| 0 | 5.3 |
| 30 | 2.7 |
| 60 | 3.8 |
| 90 | 7.5 |
| 120 | 8.8 |
| 150 | 4.4 |
| 180 | 0.8 |

CS[C@@H]1CC=CCC1

| C1-S2-C3-C4 angle (degrees) | energy (kcal/mol) |
| --- | --- |
| -150 | 0.4 |
| -120 | 1.9 |
| -90 | 1.1 |
| -60 | 0.2 |
| -30 | 1.7 |
| 0 | 3.7 |
| 30 | 2.4 |
| 60 | 0.7 |
| 90 | 1.4 |
| 120 | 3.7 |
| 150 | 2.4 |
| 180 | 0.3 |